Heats of reaction, computed (gas phase, 298.15 K, ±0.7 kcal/mol)

| reaction | reaction enthalpy (kcal/mol) |
| --- | --- |
| C[Si](C)(C)CC(=N)B(O)O + hydrogen ([H][H]) → C[Si](C)(C)CC(N)B(O)O | -15.8 |
| Cc1ccc(C(=N)COC(F)(F)F)cc1 + methane (C) → CC(=N)c1ccc(C)cc1 + COC(F)(F)F | 2.9 |
| Cc1ccc(C(=N)CP(C)C)cc1 + nitric acid (O[N+](=O)[O-]) → Cc1ccc(C(=N)CP(C)C)c([N+](=O)[O-])c1 + water (O) | -26.7 |
| N#CCC(=N)CC(N)=O + chlorine (ClCl) → N#CCC(=N)C(Cl)C(N)=O + hydrogen chloride (Cl) | -24.5 |
| N#CCCC(=N)C1CO1 + chlorine (ClCl) → N#CCCC(=N)C1(Cl)CO1 + hydrogen chloride (Cl) | -29.1 |
| N#Cc1ccc(C(=N)CC2CC2)cc1 + hydrogen ([H][H]) → N#Cc1ccc(C(N)CC2CC2)cc1 | -20.1 |
| N#Cc1ccc(C(=N)CC2CCC2)cc1 + hydrogen ([H][H]) → N#Cc1ccc(C(N)CC2CCC2)cc1 | -20.6 |
| N#Cc1ccc(C(=N)CCCl)cc1 + nitric acid (O[N+](=O)[O-]) → N#Cc1ccc(C(=N)CCCl)c([N+](=O)[O-])c1 + water (O) | -24.3 |
| N#Cc1ccc(CC=N)cc1 + methane (C) → CC=N + Cc1ccc(C#N)cc1 | 2.2 |
| N=C(Br)CC(N)=O + methane (C) → CCC(=N)Br + formamide (NC=O) | 6.5 |
| N=C(Br)Cc1ccccc1 + nitric acid (O[N+](=O)[O-]) → N=C(Br)Cc1ccc([N+](=O)[O-])cc1 + water (O) | -30.2 |
| N=C(C=O)CB(O)O + methylamine (CN) → CN=CC(=N)CB(O)O + water (O) | -10.0 |